Relaxed molecules: calculated positions (Å); atoms in the order of the SMILES, hydrogens last

N#CC[C@@H]1CC[C@@H]1[C@@H]1CO1

atom	x (Å)	y (Å)	z (Å)
N1	-1.70	3.12	-1.13
C2	-0.74	2.63	-0.71
C3	0.42	1.95	-0.14
C4	0.01	0.88	0.86
C5	1.12	-0.03	1.42
C6	0.16	-1.23	1.29
C7	-0.74	-0.39	0.35
C8	-0.55	-0.64	-1.11
C9	-0.29	-1.96	-1.67
O10	0.77	-1.01	-1.55
H11	0.99	1.50	-0.96
H12	1.06	2.69	0.34
H13	-0.56	1.34	1.67
H14	1.95	-0.12	0.71
H15	1.51	0.20	2.41
H16	-0.35	-1.45	2.23
H17	0.58	-2.15	0.89
H18	-1.81	-0.40	0.57
H19	-1.03	0.08	-1.77
H20	-0.59	-2.18	-2.69
H21	-0.21	-2.82	-1.01

Bonds of each atom but hydrogen, with their lengths:
N1: C2 1.16
C2: N1 1.16, C3 1.46
C3: C2 1.46, C4 1.52, H11 1.10, H12 1.09
C4: C3 1.52, C5 1.54, C7 1.56, H13 1.09
C5: C4 1.54, C6 1.54, H14 1.10, H15 1.09
C6: C5 1.54, C7 1.55, H16 1.09, H17 1.09
C7: C4 1.56, C6 1.55, C8 1.49, H18 1.09
C8: C7 1.49, C9 1.46, O10 1.44, H19 1.09
C9: C8 1.46, O10 1.43, H20 1.09, H21 1.09
O10: C8 1.44, C9 1.43

Triple bond: N1#C2

OC[C@@H](CC(F)(F)F)c1ccco1

atom	x (Å)	y (Å)	z (Å)
O1	-0.44	2.25	-1.36
C2	-1.29	1.68	-0.39
C3	-0.92	0.23	-0.05
C4	-0.91	-0.60	-1.34
C5	-0.79	-2.09	-1.11
F6	-0.94	-2.76	-2.26
F7	-1.73	-2.54	-0.26
F8	0.40	-2.44	-0.60
C9	0.36	0.16	0.70
C10	0.68	-0.18	1.97
C11	2.09	0.00	2.11
C12	2.53	0.45	0.91
O13	1.49	0.56	0.03
H14	0.47	2.19	-1.04
H15	-1.28	2.27	0.54
H16	-2.29	1.71	-0.81
H17	-1.70	-0.15	0.61
H18	-0.09	-0.30	-1.99
H19	-1.84	-0.45	-1.88
H20	-0.01	-0.54	2.72
H21	2.70	-0.18	2.97
H22	3.49	0.72	0.52

Bonds of each atom but hydrogen, with their lengths:
O1: C2 1.41, H14 0.97
C2: O1 1.41, C3 1.53, H15 1.10, H16 1.09
C3: C2 1.53, C4 1.53, C9 1.49, H17 1.09
C4: C3 1.53, C5 1.51, H18 1.09, H19 1.09
C5: C4 1.51, F6 1.34, F7 1.34, F8 1.34
F6: C5 1.34
F7: C5 1.34
F8: C5 1.34
C9: C3 1.49, C10 1.35, O13 1.37
C10: C9 1.35, C11 1.43, H20 1.08
C11: C10 1.43, C12 1.36, H21 1.07
C12: C11 1.36, O13 1.37, H22 1.07
O13: C9 1.37, C12 1.37

Aromatic bonds: C9:C10, C9:O13, C10:C11, C11:C12, C12:O13

C3 [C@@H]: H17, C4, C9 clockwise seen from C2

COc1ccc([C@@H](N)CBr)cc1

atom	x (Å)	y (Å)	z (Å)
C1	3.85	1.21	1.25
O2	2.78	0.50	1.84
C3	1.69	0.26	1.06
C4	0.65	-0.45	1.66
C5	-0.50	-0.74	0.94
C6	-0.64	-0.34	-0.39
C7	-1.91	-0.62	-1.15
N8	-2.40	-1.95	-0.85
C9	-2.95	0.40	-0.73
Br10	-4.59	0.22	-1.76
C11	0.40	0.37	-0.97
C12	1.57	0.67	-0.27
H13	3.53	2.20	0.93
H14	4.26	0.67	0.40
H15	4.60	1.31	2.03
H16	0.77	-0.77	2.69
H17	-1.29	-1.31	1.41
H18	-1.70	-0.46	-2.22
H19	-1.72	-2.64	-1.14
H20	-3.25	-2.13	-1.36
H21	-2.60	1.42	-0.90
H22	-3.23	0.26	0.31
H23	0.32	0.69	-2.00
H24	2.36	1.22	-0.76

Bonds of each atom but hydrogen, with their lengths:
C1: O2 1.41, H13 1.09, H14 1.09, H15 1.09
O2: C1 1.41, C3 1.36
C3: O2 1.36, C4 1.39, C12 1.40
C4: C3 1.39, C5 1.39, H16 1.09
C5: C4 1.39, C6 1.40, H17 1.08
C6: C5 1.40, C7 1.51, C11 1.39
C7: C6 1.51, N8 1.45, C9 1.52, H18 1.10
N8: C7 1.45, H19 1.01, H20 1.01
C9: C7 1.52, Br10 1.94, H21 1.09, H22 1.09
Br10: C9 1.94
C11: C6 1.39, C12 1.40, H23 1.08
C12: C3 1.40, C11 1.40, H24 1.08

Aromatic bonds: C3:C4, C3:C12, C4:C5, C5:C6, C6:C11, C11:C12

C7 [C@@H]: H18, N8, C9 clockwise seen from C6

O=C(O)Cc1cc(Br)no1

atom	x (Å)	y (Å)	z (Å)
O1	0.97	1.88	-0.61
C2	0.75	1.66	0.55
O3	1.14	2.47	1.55
C4	-0.01	0.48	1.10
C5	-0.21	-0.61	0.11
C6	-0.96	-0.73	-1.01
C7	-0.63	-2.04	-1.46
Br8	-1.29	-2.89	-2.97
N9	0.22	-2.65	-0.68
O10	0.49	-1.73	0.33
H11	1.60	3.22	1.13
H12	-0.97	0.86	1.46
H13	0.51	0.09	1.97
H14	-1.61	-0.01	-1.47

Bonds of each atom but hydrogen, with their lengths:
O1: C2 1.20
C2: O1 1.20, O3 1.34, C4 1.51
O3: C2 1.34, H11 0.97
C4: C2 1.51, C5 1.49, H12 1.09, H13 1.09
C5: C4 1.49, C6 1.35, O10 1.34
C6: C5 1.35, C7 1.42, H14 1.07
C7: C6 1.42, Br8 1.85, N9 1.30
Br8: C7 1.85
N9: C7 1.30, O10 1.39
O10: C5 1.34, N9 1.39

Double bond: O1=C2
Aromatic bonds: C5:C6, C5:O10, C6:C7, C7:N9, N9:O10